**Calculated bonds broken and formed (isolated molecules, 298.15 K, bond dissociation enthalpies in kJ/mol, from a machine-learned potential, ±1.8 kJ/mol)**

CCSCCl + hydrogen, [H][H] -> ethane, CC + SCCl: ΔH -39.2 kJ/mol
  broken: C-S in CCSCCl 313.7, H-H in hydrogen, [H][H] 435.4
  formed: C-H in ethane, CC 422.8, S-H in SCCl 365.5

CCSCO + hydrogen peroxide, OO -> water, O + OCCSCO: ΔH -267.1 kJ/mol
  broken: H-C in CCSCO 420.1, O-O in hydrogen peroxide, OO 209.5
  formed: H-O in water, O 496.4, C-O in OCCSCO 400.3

CCSCOC + hydrogen bromide, Br -> COCSCBr + methane, C: ΔH 8.0 kJ/mol
  broken: C-C in CCSCOC 347.1, Br-H in hydrogen bromide, Br 364.7
  formed: C-Br in COCSCBr 265.8, C-H in methane, C 438.0

CCSCS + chlorine, ClCl -> chloromethane, CCl + SCSCCl: ΔH -82.1 kJ/mol
  broken: C-C in CCSCS 348.5, Cl-Cl in chlorine, ClCl 242.0
  formed: C-Cl in chloromethane, CCl 349.7, C-Cl in SCSCCl 322.9

CCSCSC + chloromethane, CCl -> ethane, CC + CSCSCCl: ΔH -1.8 kJ/mol
  broken: C-C in CCSCSC 347.6, C-Cl in chloromethane, CCl 349.7
  formed: C-C in ethane, CC 376.5, C-Cl in CSCSCCl 322.6